## Computed reaction enthalpies from bond strengths (isolated molecules, 298.15 K, bond dissociation enthalpies in kJ/mol, machine-learned potential, ±2 kJ/mol)

FCC(F)CCC(F)(F)F + [H][H] → CF + FCCCC(F)(F)F; broken C-C in FCC(F)CCC(F)(F)F 385.2, H-H in [H][H] 435.4; formed C-H in CF 422.7, C-H in FCCCC(F)(F)F 417.9; ΔH 820.6 - 840.6 = -20.0 kJ/mol

N#CCCC(CBr)Cc1ccccc1 + CCl → CCC#N + ClCC(CBr)Cc1ccccc1; broken C-C in N#CCCC(CBr)Cc1ccccc1 353.3, C-Cl in CCl 349.7; formed C-C in CCC#N 350.1, C-Cl in ClCC(CBr)Cc1ccccc1 358.2; ΔH 703.0 - 708.3 = -5.3 kJ/mol

NC(=O)C(CCCl)CC1CC1 + Br → ClCCBr + NC(=O)CCC1CC1; broken C-C in NC(=O)C(CCCl)CC1CC1 355.3, Br-H in Br 364.7; formed C-Br in ClCCBr 293.3, C-H in NC(=O)CCC1CC1 394.9; ΔH 720.0 - 688.2 = 31.8 kJ/mol

NC(=O)C(CCCl)Cc1ccccc1 + BrBr → NC(=O)C(Br)CCCl + BrCc1ccccc1; broken C-C in NC(=O)C(CCCl)Cc1ccccc1 308.6, Br-Br in BrBr 192.5; formed C-Br in NC(=O)C(Br)CCCl 267.3, C-Br in BrCc1ccccc1 244.8; ΔH 501.1 - 512.1 = -11.0 kJ/mol